Calculated enthalpies of isomers (isolated molecules, 298.15 K)

**C9H11FN2O2 (±1 kJ/mol)**

isomer	enthalpy above the lowest of these (kJ/mol)
N#C[C@@]1(C=O)C[C@H]2CCOC[C@@]2(F)N1	0
N#C[C@@]1(C=O)C[C@@H]2CCOC[C@]2(F)N1	2
N#C[C@@]1(C=O)C[C@@H]2CCOC[C@@]2(F)N1	10
N#C[C@@]1(C=O)C[C@H]2CCOC[C@]2(F)N1	12

**C6H10F2Si (±0.8 kJ/mol)**

isomer	enthalpy above the lowest of these (kJ/mol)
FC(F)[C@@H]1C[C@H]1/C=C/[SiH3]	0
FC(F)[C@@H]1C[C@H]1/C=C\[SiH3]	1
FC(F)[C@@H]1C[C@@H]1/C=C/[SiH3]	1
FC(F)[C@@H]1C[C@@H]1/C=C\[SiH3]	9

**C8H11NO4 (±2 kJ/mol)**

isomer	enthalpy above the lowest of these (kJ/mol)
CC(=O)O[C@@H]1CC(=O)N(C(C)=O)C1	0
COC(=O)N1C[C@@H](C(C)=O)CC1=O	56
COCCC(=O)OC(=O)CCC#N	154
CC(=O)NCC(=O)/C=C(\O)[C@@H]1CO1	202
C=C(C)CC(=O)O/N=C/C(=O)OC	316

**C7H9NO2 (±1.9 kJ/mol)**

isomer	enthalpy above the lowest of these (kJ/mol)
CCOc1cc(O)ccn1	0
CC(=O)/C=C/C=C/C(N)=O	23
COC(=O)C1C=CNC=C1	64
COc1cncc(CO)c1	75
CC(=N)OCc1ccco1	82
C=C(C)CC(=O)/N=C/C=O	123
C#CC/C=C/[C@@H](O)C(N)=O	166
C#CCN(C)/C=C/C(=O)O	177
C#CCC(=O)CC(=O)CN	189
C=C/C=C/C=N/OC(C)=O	211
COc1cc(C2CC2)on1	248
C#CC/C=N/C(=O)COC	275

**C11H16N2O (±1 kJ/mol)**

isomer	enthalpy above the lowest of these (kJ/mol)
CCC/C(=N\Cc1ccncc1)OC	0
CCC/C(=N/Cc1ccncc1)OC	15

**C10H13N3O2S (±1.1 kJ/mol)**

isomer	enthalpy above the lowest of these (kJ/mol)
O=C(N[C@@H]1C[C@@H]2C[C@@H](CO)[C@@H]21)c1nncs1	0
O=C(N[C@@H]1C[C@@H]2C[C@H](CO)[C@@H]21)c1nncs1	6

**C13H17BrN4O (±1.2 kJ/mol)**

isomer	enthalpy above the lowest of these (kJ/mol)
C[C@@]1(OCc2ccc(C#N)nn2)NCCC[C@@]1(C)Br	0
C[C@@]1(Br)CCCN[C@]1(C)OCc1ccc(C#N)nn1	1

**C10H14O2 (±0.9 kJ/mol)**

isomer	enthalpy above the lowest of these (kJ/mol)
C=C/C(O)=C/C(=O)CC1CCC1	0
C=C/C(O)=C\C(=O)CC1CCC1	44